**Geometry and vibrations (calculated, gas phase, Å, at the energy minimum)**

C=C/C(=C\C#N)C1CC1, C8H9N:

Vibrational wavenumbers, cm⁻¹: 67, 112, 129, 150, 196, 257, 306, 421, 471, 503, 518, 597, 748, 766, 804, 829, 854, 904, 937, 951, 1002, 1022, 1052, 1058, 1090, 1121, 1137, 1205, 1218, 1251, 1321, 1346, 1426, 1461, 1474, 1517, 1629, 1677, 2267, 3148, 3155, 3159, 3159, 3175, 3210, 3236, 3249, 3252
Zero-point energy: 4.001 eV
Entropy at 298.15 K (vibrations below 60 cm^-1 counted as 60): 390.7 J/(mol K)
Rotational constants (GHz): 2.518, 1.162, 0.839

18
C=C/C(=C\C#N)C1CC1
C -0.409 -0.950 -0.045
H -1.626 -2.298 -1.309
C 0.466 -1.572 -1.105
C 1.682 0.018 1.745
H 2.443 0.361 2.429
H 0.872 1.930 1.458
H 1.659 -1.037 1.510
H 1.125 -0.905 -1.641
N -0.847 3.949 0.201
H -1.317 -0.670 -2.057
C -1.009 -1.414 -1.338
C -0.248 0.491 0.276
H -0.600 -1.574 0.819
H 0.858 -2.561 -0.923
H -1.861 1.128 -0.943
C -0.936 2.812 -0.008
C -1.063 1.416 -0.275
C 0.810 0.878 1.206

C=C/C(=C/C(=C)C)C1CC1, C10H14:

Vibrational wavenumbers, cm⁻¹: 46, 90, 105, 155, 185, 189, 207, 251, 297, 352, 399, 477, 503, 553, 617, 676, 730, 755, 808, 830, 892, 899, 914, 923, 936, 946, 1006, 1017, 1023, 1046, 1061, 1072, 1082, 1114, 1131, 1202, 1211, 1229, 1287, 1325, 1354, 1413, 1446, 1450, 1452, 1471, 1488, 1501, 1515, 1646, 1668, 1686, 3029, 3090, 3117, 3128, 3137, 3142, 3146, 3148, 3152, 3161, 3230, 3241, 3245, 3249
Zero-point energy: 5.694 eV
Entropy at 298.15 K (vibrations below 60 cm^-1 counted as 60): 425.7 J/(mol K)
Rotational constants (GHz): 2.023, 0.933, 0.726

24
C=C/C(=C/C(=C)C)C1CC1
H 0.248 1.420 3.439
H 1.591 -1.880 -2.373
H -1.958 -0.390 0.004
C 1.984 -1.182 -0.415
C 0.733 0.375 0.937
C -0.638 1.334 2.807
C 0.815 -0.321 -0.219
H 3.160 -2.471 -1.593
C -0.984 -1.504 -1.646
C -1.661 -0.315 -1.030
H -1.320 2.143 3.060
H -0.448 2.349 -0.511
H -0.823 -2.364 -1.014
C 2.257 -1.882 -1.522
H -1.116 0.385 3.056
H -1.173 -1.726 -2.685
C -0.748 2.303 0.525
C -0.190 -0.263 -1.316
H -2.316 0.281 -1.648
H 1.506 0.173 1.675
H 0.106 0.330 -2.174
H 2.685 -1.216 0.412
C -0.257 1.375 1.354
H -1.453 3.044 0.878

C=C/C(=C\C(=C)C)C1CC1, C10H14:

Vibrational wavenumbers, cm⁻¹: 54, 80, 102, 129, 183, 191, 212, 255, 300, 390, 407, 476, 507, 530, 603, 693, 747, 777, 814, 836, 868, 892, 921, 925, 929, 942, 1001, 1027, 1033, 1042, 1053, 1073, 1084, 1118, 1139, 1204, 1213, 1240, 1293, 1319, 1366, 1412, 1421, 1446, 1461, 1471, 1488, 1501, 1515, 1638, 1677, 1684, 3030, 3092, 3128, 3141, 3142, 3145, 3147, 3154, 3155, 3181, 3230, 3238, 3244, 3247
Zero-point energy: 5.700 eV
Entropy at 298.15 K (vibrations below 60 cm^-1 counted as 60): 428.0 J/(mol K)
Rotational constants (GHz): 1.965, 0.870, 0.675

24
C=C/C(=C\C(=C)C)C1CC1
H 2.474 -1.555 2.259
H 0.516 -1.620 -0.519
C -1.567 -1.848 -2.257
C -0.907 -0.585 -1.779
H 2.543 0.940 2.645
C 0.879 -0.152 1.634
H -2.113 -1.683 -3.183
H -0.501 1.458 -2.133
C -0.093 -0.723 -0.563
C -0.052 0.106 0.501
H -0.822 -2.627 -2.428
C 2.161 -0.908 1.455
H 2.441 1.203 0.842
H -0.016 2.184 2.302
C -0.941 1.261 0.636
H -1.613 0.624 -3.356
C -1.018 0.565 -2.455
H -1.754 1.330 -0.075
C 2.199 0.577 1.688
C -0.823 2.200 1.584
H -1.534 3.011 1.648
H 0.389 -0.272 2.592
H -2.260 -2.229 -1.505
H 2.414 -1.258 0.466

C=C/C(=C\C(=O)OC)C1CC1, C9H12O2:

Vibrational wavenumbers, cm⁻¹: 36, 68, 92, 118, 148, 160, 187, 207, 274, 291, 345, 387, 437, 489, 580, 720, 739, 772, 778, 812, 840, 890, 904, 936, 948, 959, 1034, 1044, 1056, 1062, 1088, 1122, 1139, 1186, 1194, 1206, 1221, 1227, 1274, 1322, 1366, 1423, 1460, 1473, 1477, 1496, 1508, 1516, 1638, 1684, 1769, 3064, 3144, 3144, 3154, 3157, 3158, 3178, 3208, 3222, 3233, 3247, 3250
Zero-point energy: 5.224 eV
Entropy at 298.15 K (vibrations below 60 cm^-1 counted as 60): 446.8 J/(mol K)
Rotational constants (GHz): 1.959, 0.622, 0.490

23
C=C/C(=C\C(=O)OC)C1CC1
H 2.538 2.634 0.609
H -1.391 0.664 -3.603
H 2.381 0.859 0.967
H -1.678 -0.468 -1.477
H 2.689 2.092 -1.857
H -2.834 -2.489 2.522
O -0.945 -1.661 2.291
C -1.790 -2.750 2.671
H 0.509 2.586 -0.795
H -1.584 -2.925 3.721
C -0.158 -0.161 0.728
H 0.465 0.116 1.565
C -1.073 -1.285 1.001
O -1.838 -1.830 0.240
C -0.054 0.526 -0.429
C 2.195 1.667 0.277
C 2.281 1.349 -1.189
H 0.050 1.609 -2.941
C -0.735 0.885 -2.774
H -1.559 -3.633 2.081
H 2.483 0.323 -1.459
C 0.944 1.626 -0.548
C -0.897 0.266 -1.598

C=C/C(=C/C(C)=O)C1CC1, C9H12O:

Vibrational wavenumbers, cm⁻¹: 33, 66, 105, 121, 142, 167, 221, 275, 296, 319, 437, 475, 577, 614, 638, 724, 740, 799, 842, 868, 914, 917, 932, 949, 988, 1009, 1035, 1042, 1051, 1077, 1088, 1161, 1198, 1211, 1226, 1274, 1321, 1354, 1390, 1433, 1464, 1475, 1480, 1485, 1516, 1638, 1672, 1736, 3041, 3111, 3148, 3150, 3154, 3164, 3166, 3168, 3235, 3240, 3245, 3252
Zero-point energy: 5.057 eV
Entropy at 298.15 K (vibrations below 60 cm^-1 counted as 60): 429.8 J/(mol K)
Rotational constants (GHz): 1.824, 0.942, 0.663

22
C=C/C(=C/C(C)=O)C1CC1
H 0.467 1.012 -3.633
H 1.229 -0.569 -3.614
H -0.409 -0.395 -4.290
C -0.853 -1.496 2.087
H -1.109 0.626 2.656
C -0.321 -0.334 -2.157
O -1.380 -0.928 -2.051
H 2.423 2.237 1.835
H -1.652 -1.017 0.088
C 0.486 0.160 -1.021
H 0.109 -1.562 2.573
C -1.585 -0.197 2.144
C -0.972 -0.648 0.836
C 1.749 1.841 1.088
C 0.210 0.054 0.300
H 1.581 2.434 0.200
H 1.409 0.653 -1.298
H -1.425 -2.410 2.094
H -2.662 -0.216 2.207
H 1.297 0.140 2.202
C 0.272 -0.054 -3.517
C 1.136 0.669 1.270

C=C/C(=C\C1CC1)C1CC1, C10H14:

Vibrational wavenumbers, cm⁻¹: 49, 76, 106, 129, 155, 195, 244, 325, 348, 446, 458, 503, 580, 734, 751, 784, 808, 827, 836, 872, 879, 919, 923, 925, 942, 990, 1012, 1026, 1051, 1053, 1075, 1082, 1108, 1126, 1138, 1186, 1204, 1204, 1223, 1226, 1266, 1320, 1353, 1402, 1422, 1463, 1471, 1474, 1512, 1515, 1648, 1698, 3138, 3141, 3144, 3145, 3150, 3152, 3155, 3176, 3201, 3230, 3232, 3243, 3246, 3247
Zero-point energy: 5.744 eV
Entropy at 298.15 K (vibrations below 60 cm^-1 counted as 60): 420.3 J/(mol K)
Rotational constants (GHz): 2.074, 0.804, 0.629

24
C=C/C(=C\C1CC1)C1CC1
H -3.133 0.321 -1.142
H -1.167 -1.949 -1.746
C -0.623 0.195 -1.748
H 0.647 -0.173 -3.528
H 2.850 1.368 1.491
H -1.025 1.086 -2.217
C 2.119 -0.555 2.316
H 2.180 1.490 3.179
C -2.990 0.458 -0.079
H -3.870 0.600 0.530
C 0.954 0.254 1.792
C 0.677 0.211 0.349
H 1.156 -1.102 -2.049
H -1.700 -1.061 -3.248
C -1.032 -1.101 -2.400
H 2.007 -1.021 3.283
H 1.558 0.115 -0.278
H -1.696 0.580 1.547
C -1.771 0.445 0.476
C -0.521 0.274 -0.264
C 2.221 0.936 2.254
H 0.110 0.337 2.459
H 2.679 -1.130 1.593
C 0.368 -0.577 -2.567